**Bonds broken and formed, calculated (gas phase, 298.15 K, bond dissociation enthalpies in kJ/mol, ±2 kJ/mol)**

OCC1C=CCCC1 + CCl → CC1C=CCCC1 + OCCl; broken C-C in OCC1C=CCCC1 297.3, C-Cl in CCl 349.7; formed C-C in CC1C=CCCC1 308.5, C-Cl in OCCl 348.1; ΔH 647.0 - 656.6 = -9.6 kJ/mol

COC(=O)c1cccc(C=CCC=O)c1 + ClCl → O=CCC=CCl + COC(=O)c1cccc(Cl)c1; broken C-C in COC(=O)c1cccc(C=CCC=O)c1 489.8, Cl-Cl in ClCl 242.0; formed C-Cl in O=CCC=CCl 401.7, C-Cl in COC(=O)c1cccc(Cl)c1 404.5; ΔH 731.8 - 806.2 = -74.4 kJ/mol